Geometry, computed (isolated molecules, Å, at the energy minimum)

41
C13H22ClNO4
C 0.3533 -0.4358 -1.1163
C -0.9507 -1.3300 2.5978
H 2.5307 1.4424 0.7023
H -3.3364 -0.1094 -0.3903
C 1.5272 2.6543 -0.7464
C 2.5887 -0.9831 -0.1097
Cl 0.5847 -1.6015 -2.5562
C 0.2064 2.8513 -1.4836
H -0.1510 -0.6997 2.9789
H 2.7891 -1.7806 -0.8270
C -0.2230 1.6500 -2.3043
H -1.1222 0.8177 -0.6529
C -1.8891 -0.4434 1.8185
H 3.5489 -0.5613 0.1885
H 0.7855 1.2953 0.7703
H 1.7086 -0.7803 1.8485
H 0.1386 -3.1818 2.4440
H 0.2781 3.7145 -2.1457
O -1.3225 2.0653 -3.0867
H -1.5060 -1.7213 3.4512
H -0.5972 3.0580 -0.7715
O -2.9379 -1.1385 1.3626
O -1.7466 0.7430 1.6385
C 1.6331 1.3737 0.0834
H 0.5904 1.3070 -2.9525
H 2.4194 -2.3643 1.5490
H -1.2550 -3.0699 1.3760
C 0.5077 -2.0996 0.6444
C 1.8504 -1.5538 1.0911
H -4.6588 -1.0725 0.3177
C 1.7514 0.1057 -0.7787
H -4.1909 0.4901 1.0478
H -1.7241 1.2628 -3.4307
H 2.3492 2.6637 -1.4683
O -0.2392 -1.1169 -0.0787
C -3.8379 -0.3979 0.5309
H 2.2298 0.3738 -1.7216
H 0.6743 -2.9528 -0.0213
H 1.6831 3.5138 -0.0931
C -0.4129 -2.5117 1.7829
N -0.6274 0.5238 -1.4888

Structure: COC(=O)CC[C@@H]1CC[C@@H]2CCC[C@H](O)N[C@]2(Cl)O1